# Reaction thermochemistry (computed, isolated molecules, 298.15 K, ±0.03 eV)

reaction,ΔH (eV),ΔG (eV)
O=C(O)C=CCCO + OCC(F)F → O=C(C=CCCO)OCC(F)F + O (water),-0.097,-0.017
O=C(OCC(F)F)C(Br)C(Br)CCO → O=C(C=CCCO)OCC(F)F + BrBr (bromine),0.973,0.439
CCC(CCO)OC(=O)CCC#N → C=CC(CC)OC(=O)CCC#N + O (water),0.481,-0.093
C=C (ethylene) + CCC(C)OC(=O)CCC#N → C=CC(CC)OC(=O)CCC#N + C (methane),-0.149,-0.116